Calculated heats of reaction (isolated molecules, 298.15 K, from a machine-learned potential, ±0.8 kcal/mol)

reaction: type, ΔH (kcal/mol)
CCC(N)C(=O)NCNC(C)=O + ClCl → CCC(N)(Cl)C(=O)NCNC(C)=O + Cl: chlorination of a saturated carbon, -31.8
CCC(N)C(=O)NCNC(C)=O + ClCl → CC(=O)NCNC(=O)C(N)CCCl + Cl: chlorination of a saturated carbon, -29.0
CCC(N)C(=O)NCNC(C)=O + O → CC(=O)O + CCC(N)C(=O)NCN: hydrolysis of the C(=O)-N bond, 5.9